# Vibrations of CO[C@](O)(CF)c1ccncc1, C8H10FNO2, calculated (gas phase, harmonic)

Frequencies (harmonic, cm-1): 44, 90, 106, 118, 154, 228, 237, 268, 320, 354, 384, 392, 452, 494, 544, 610, 676, 679, 762, 773, 837, 900, 919, 985, 994, 1008, 1009, 1077, 1090, 1098, 1100, 1154, 1187, 1198, 1226, 1241, 1252, 1263, 1296, 1354, 1384, 1434, 1442, 1478, 1496, 1500, 1523, 1530, 1612, 1648, 3034, 3082, 3111, 3152, 3158, 3175, 3177, 3202, 3224, 3794
Zero-point energy: 461 kJ/mol
Entropy at 298.15 K (vibrations below 60 cm^-1 counted as 60): 435.6 J/(mol K)
Rotational constants (GHz): 1.674, 0.630, 0.589